Bond dissociation enthalpies, calculated (isolated molecules, 298.15 K, ±0.5 kcal/mol)

N#Cc1nc(O)c[nH]1

bond: radicals formed | bond dissociation enthalpy (kcal/mol)
C-C: [C]#N + Oc1c[nH][c]n1 | 135.7
C-O: N#Cc1n[c]c[nH]1 + hydroxyl radical, [OH] | 117.9
O-H: N#Cc1nc([O])c[nH]1 + hydrogen atom, [H] | 86.6
C-H: N#Cc1nc(O)[c][nH]1 + hydrogen atom, [H] | 121.1
N-H: N#CC1=NC(O)=C[N]1 + hydrogen atom, [H] | 87.1

C=C(C)C=CCC=O

C-C: C=[C]C=CCC=O + methyl radical, [CH3] | 93.0
C-C: C=[C]C + [CH]=CCC=O | 113.8
C-C: [CH]=CC(=C)C + [CH2]C=O | 93.7
C-C: [CH2]C=CC(=C)C + formyl radical, [CH]=O | 63.9
C-H: [CH]=C(C)C=CCC=O + hydrogen atom, [H] | 112.5
C-H: [CH2]C(=C)C=CCC=O + hydrogen atom, [H] | 91.0
C-H: C=C(C)[C]=CCC=O + hydrogen atom, [H] | 103.7
C-H: C=C(C)C=[C]CC=O + hydrogen atom, [H] | 109.1
C-H: C=C(C)C=C[CH]C=O + hydrogen atom, [H] | 75.7
C-H: C=C(C)C=CC[C]=O + hydrogen atom, [H] | 88.8

COc1ccc(Br)o1

C-O: methyl radical, [CH3] + [O]c1ccc(Br)o1 | 43.9
C-O: methoxy radical, C[O] + Brc1cc[c]o1 | 109.2
C-Br: COc1cc[c]o1 + bromine atom, [Br] | 86.5
C-H: [CH2]Oc1ccc(Br)o1 + hydrogen atom, [H] | 99.2
C-H: COc1[c]cc(Br)o1 + hydrogen atom, [H] | 120.8
C-H: COc1c[c]c(Br)o1 + hydrogen atom, [H] | 120.7

COCC(=O)CCO

C-O: methyl radical, [CH3] + [O]CC(=O)CCO | 83.6
C-O: methoxy radical, C[O] + [CH2]C(=O)CCO | 78.3
C-C: [CH2]OC + O=[C]CCO | 80.2
C-C: COC[C]=O + [CH2]CO | 86.4
C-C: [CH2]C(=O)COC + [CH2]O | 82.4
C-O: [CH2]CC(=O)COC + hydroxyl radical, [OH] | 96.1
C-H: [CH2]OCC(=O)CCO + hydrogen atom, [H] | 97.0
C-H: CO[CH]C(=O)CCO + hydrogen atom, [H] | 83.6
C-H: COCC(=O)[CH]CO + hydrogen atom, [H] | 93.1
C-H: COCC(=O)C[CH]O + hydrogen atom, [H] | 94.9
O-H: COCC(=O)CC[O] + hydrogen atom, [H] | 107.8

CC(CCCl)C(N)=O

C-C: methyl radical, [CH3] + NC(=O)[CH]CCCl | 84.8
C-C: C[CH]C(N)=O + [CH2]CCl | 83.9
C-C: [CH2]C(C)C(N)=O + [CH2]Cl | 91.0
C-Cl: [CH2]CC(C)C(N)=O + chlorine atom, [Cl] | 86.7
C-C: C[CH]CCCl + N[C]=O | 87.6
C-N: CC([C]=O)CCCl + amino radical, [NH2] | 100.0
C-H: [CH2]C(CCCl)C(N)=O + hydrogen atom, [H] | 102.3
C-H: C[C](CCCl)C(N)=O + hydrogen atom, [H] | 93.4
C-H: CC([CH]CCl)C(N)=O + hydrogen atom, [H] | 98.8
C-H: CC(C[CH]Cl)C(N)=O + hydrogen atom, [H] | 98.0
N-H: CC(CCCl)C([NH])=O + hydrogen atom, [H] | 113.0

OCc1cocc1O

C-O: hydroxyl radical, [OH] + [CH2]c1cocc1O | 84.7
C-C: [CH2]O + Oc1[c]coc1 | 109.5
C-O: OCc1[c]coc1 + hydroxyl radical, [OH] | 116.0
O-H: [O]Cc1cocc1O + hydrogen atom, [H] | 106.5
C-H: O[CH]c1cocc1O + hydrogen atom, [H] | 86.7
C-H: OCc1[c]occ1O + hydrogen atom, [H] | 119.1
C-H: OCc1co[c]c1O + hydrogen atom, [H] | 121.4
O-H: [O]c1cocc1CO + hydrogen atom, [H] | 81.7

C#Cc1ccc(SC)s1

C-C: [C]#C + CSc1cc[c]s1 | 143.2
C-S: C#Cc1cc[c]s1 + C[S] | 90.7
C-S: C#Cc1ccc([S])s1 + methyl radical, [CH3] | 61.1
C-H: [C]#Cc1ccc(SC)s1 + hydrogen atom, [H] | 122.9
C-H: C#Cc1[c]cc(SC)s1 + hydrogen atom, [H] | 116.2
C-H: C#Cc1c[c]c(SC)s1 + hydrogen atom, [H] | 116.3
C-H: C#Cc1ccc(S[CH2])s1 + hydrogen atom, [H] | 94.6

CC(O)CN=[N+]=[N-]

C-C: methyl radical, [CH3] + [N-]=[N+]=NC[CH]O | 88.0
C-O: C[CH]CN=[N+]=[N-] + hydroxyl radical, [OH] | 97.7
C-C: C[CH]O + [CH2]N=[N+]=[N-] | 79.6
C-N: [CH2]C(C)O + [N]=[N+]=[N-] | 74.2
C-H: [CH2]C(O)CN=[N+]=[N-] + hydrogen atom, [H] | 102.9
C-H: C[C](O)CN=[N+]=[N-] + hydrogen atom, [H] | 94.5
O-H: CC([O])CN=[N+]=[N-] + hydrogen atom, [H] | 107.6
C-H: CC(O)[CH]N=[N+]=[N-] + hydrogen atom, [H] | 92.5